# Computed geometry (gas phase, Å, at the energy minimum)

## COc1ccc([C@@H]2C(=O)NC(=O)[C@@H]2C2CC2)cc1, C14H15NO3

33
C14H15NO3
C -3.8578 2.2188 -2.6226
O -3.1022 2.4990 -1.4605
C -2.3733 1.4775 -0.9405
C -1.6301 1.7816 0.2025
C -0.8510 0.8116 0.8055
C -0.7924 -0.4861 0.2879
C 0.1054 -1.5392 0.8712
C 0.2886 -1.4661 2.3822
O -0.5275 -1.1875 3.2213
N 1.5952 -1.8458 2.6451
C 2.3798 -2.0291 1.5214
O 3.5193 -2.4240 1.5386
C 1.5551 -1.6054 0.3164
C 2.0458 -0.2871 -0.2478
C 3.5068 0.0217 -0.3863
C 2.6727 0.7663 0.6229
C -1.5471 -0.7767 -0.8401
C -2.3353 0.1901 -1.4646
H -4.6005 1.4421 -2.4331
H -4.3606 3.1438 -2.8830
H -3.2128 1.9103 -3.4471
H -1.6832 2.7841 0.6018
H -0.2891 1.0646 1.6938
H -0.3607 -2.5154 0.7050
H 1.9429 -1.9870 3.5800
H 1.6501 -2.3752 -0.4496
H 1.4089 0.0871 -1.0372
H 4.2097 -0.7024 -0.0050
H 3.8160 0.5510 -1.2743
H 2.8422 0.5357 1.6656
H 2.4165 1.7956 0.4244
H -1.5255 -1.7778 -1.2534
H -2.9056 -0.0763 -2.3407

Rotational constants (GHz): 0.882, 0.244, 0.219

## C[C@@]1(C(=O)OC[N+](=O)[O-])C[C@@]1(C#N)S(=O)(=O)COC(F)(F)F, C9H9F3N2O7S

31
C9H9F3N2O7S
C -1.1377 -2.4676 -0.0886
C -0.5389 -1.1335 -0.4637
C 0.2186 -1.2004 -1.7565
O 0.5386 -2.2177 -2.2975
O 0.5045 0.0331 -2.2541
C 1.2188 0.0319 -3.4449
N 0.2949 -0.1953 -4.6193
O 0.8487 -0.1652 -5.7030
O -0.8858 -0.3796 -4.4072
C -1.1915 0.1626 -0.0973
C 0.0927 -0.2044 0.6000
C 1.3288 0.4759 0.3171
N 2.3375 1.0221 0.1640
S 0.0294 -0.7223 2.3140
O -1.3172 -1.0775 2.6252
O 1.1185 -1.6158 2.5424
C 0.4352 0.7655 3.2407
O -0.6672 1.6472 3.2923
C -0.4773 2.8634 2.7377
F -0.2251 2.7826 1.4274
F -1.5766 3.5603 2.9138
F 0.5453 3.5125 3.2892
H -0.3544 -3.1964 0.1045
H -1.7739 -2.3831 0.7844
H -1.7281 -2.8236 -0.9305
H 1.9572 -0.7610 -3.4970
H 1.6528 1.0141 -3.5842
H -2.0742 0.0854 0.5212
H -1.1443 0.9850 -0.7925
H 1.3327 1.2165 2.8215
H 0.6380 0.3853 4.2407

Rotational constants (GHz): 0.459, 0.154, 0.134